Conformers, computed (gas phase, atoms numbered as in the SMILES, hydrogens last, ±0.4 kJ/mol):

COc1ncc([C@@H](O)[C@]23CCCC[C@@]2(N)CN3)cc1O

| conformer | shape | relative energy (kJ/mol) |
| --- | --- | --- |
| 1 | C1-O2-C3-N4 0°; C5-C6-C7-O8 145°; C6-C7-O8-H26 -179°; C6-C7-C9-C10 -64°; C13-C14-N15-H35 146°; hydrogen bond O8-H···N15 2.01 Å | 0.00 |
| 2 | C1-O2-C3-N4 -1°; C5-C6-C7-O8 145°; C6-C7-O8-H26 86°; C6-C7-C9-C10 64°; C13-C14-N15-H35 -34°; hydrogen bond O8-H···N15 1.88 Å; hydrogen bond N17-H···O8 2.29 Å | 7.09 |
| 3 | C1-O2-C3-N4 0°; C5-C6-C7-O8 149°; C6-C7-O8-H26 80°; C6-C7-C9-C10 58°; C13-C14-N15-H35 75°; hydrogen bond O8-H···N15 1.91 Å | 8.68 |
| 4 | C1-O2-C3-N4 2°; C5-C6-C7-O8 -26°; C6-C7-O8-H26 80°; C6-C7-C9-C10 58°; C13-C14-N15-H35 73°; hydrogen bond O8-H···N15 1.90 Å | 9.19 |

COc1ncc(C[C@@H]2CNC[C@@H]3[C@@H]2CN[C@@H]3C=O)s1

| conformer | shape | relative energy (kJ/mol) |
| --- | --- | --- |
| 1 | C1-O2-C3-N4 0°; C5-C6-C7-C8 114°; C6-C7-C8-C9 -62°; N15-C16-C17-O18 -8°; C7 on C8 axial; C16 on C12 equatorial; C14 on C13 equatorial; hydrogen bond N15-H···O18 2.21 Å | 0.00 |
| 2 | C1-O2-C3-N4 0°; C5-C6-C7-C8 31°; C6-C7-C8-C9 -162°; N15-C16-C17-O18 -8°; C7 on C8 axial; C16 on C12 equatorial; C14 on C13 equatorial; hydrogen bond N15-H···O18 2.21 Å | 8.51 |
| 3 | C1-O2-C3-N4 0°; C5-C6-C7-C8 34°; C6-C7-C8-C9 -164°; N15-C16-C17-O18 -8°; C7 on C8 axial; C16 on C12 equatorial; C14 on C13 equatorial; hydrogen bond N15-H···O18 2.21 Å | 8.51 |
| 4 | C1-O2-C3-N4 180°; C5-C6-C7-C8 113°; C6-C7-C8-C9 -62°; N15-C16-C17-O18 -8°; C7 on C8 axial; C16 on C12 equatorial; C14 on C13 equatorial; hydrogen bond N15-H···O18 2.21 Å | 13.47 |
| 5 | C1-O2-C3-N4 0°; C5-C6-C7-C8 99°; C6-C7-C8-C9 58°; N15-C16-C17-O18 -7°; C7 on C8 axial; C16 on C12 equatorial; C14 on C13 equatorial; hydrogen bond N15-H···O18 2.22 Å | 15.03 |

COc1ncc(C[C@@H]2CNC[C@@H]3[C@H]2CN[C@@H]3C=O)s1

| conformer | shape | relative energy (kJ/mol) |
| --- | --- | --- |
| 1 | C1-O2-C3-N4 1°; C5-C6-C7-C8 101°; C6-C7-C8-C9 70°; N15-C16-C17-O18 -6°; C7 on C8 equatorial; C16 on C12 axial; C14 on C13 equatorial; hydrogen bond N15-H···O18 2.20 Å | 0.00 |
| 2 | C1-O2-C3-N4 0°; C5-C6-C7-C8 118°; C6-C7-C8-C9 -59°; N15-C16-C17-O18 149°; C7 on C8 axial; C16 on C12 equatorial; C14 on C13 axial | 4.90 |
| 3 | C1-O2-C3-N4 0°; C5-C6-C7-C8 -99°; C6-C7-C8-C9 -74°; N15-C16-C17-O18 158°; C7 on C8 equatorial; C16 on C12 axial; C14 on C13 equatorial | 12.26 |
| 4 | C1-O2-C3-N4 -1°; C5-C6-C7-C8 119°; C6-C7-C8-C9 -58°; N15-C16-C17-O18 12°; C7 on C8 axial; C16 on C12 equatorial; C14 on C13 axial | 12.48 |
| 5 | C1-O2-C3-N4 0°; C5-C6-C7-C8 -117°; C6-C7-C8-C9 -174°; N15-C16-C17-O18 162° | 14.76 |

COc1ncc(Cc2ccc(C)c(OC)c2)c(C(=O)CF)n1

| conformer | shape | relative energy (kJ/mol) |
| --- | --- | --- |
| 1 | C1-O2-C3-N4 0°; C5-C6-C7-C8 -106°; C6-C7-C8-C9 73°; C11-C13-O14-C15 -176°; C6-C17-C18-O19 39° | 0.00 |
| 2 | C1-O2-C3-N4 0°; C5-C6-C7-C8 -102°; C6-C7-C8-C9 75°; C11-C13-O14-C15 -178°; C6-C17-C18-O19 28° | 0.43 |
| 3 | C1-O2-C3-N4 -180°; C5-C6-C7-C8 -102°; C6-C7-C8-C9 76°; C11-C13-O14-C15 -178°; C6-C17-C18-O19 30° | 2.82 |
| 4 | C1-O2-C3-N4 -180°; C5-C6-C7-C8 2°; C6-C7-C8-C9 89°; C11-C13-O14-C15 -179°; C6-C17-C18-O19 -2° | 6.25 |
| 5 | C1-O2-C3-N4 -179°; C5-C6-C7-C8 111°; C6-C7-C8-C9 -63°; C11-C13-O14-C15 180°; C6-C17-C18-O19 -41° | 9.41 |